**Deprotonation enthalpies, computed (isolated molecules, 298.15 K, from a machine-learned potential, ±0.02 eV)**

**C=CC1CCCCC1C(=O)OC**

| ion formed | atom | deprotonation enthalpy (eV) |
| --- | --- | --- |
| C=CC1CCCC[C-]1C(=O)OC | C | 16.089 |

**C=CC1CCCCC1C(C)=O**

| ion formed | atom | deprotonation enthalpy (eV) |
| --- | --- | --- |
| C=CC1CCCCC1C([CH2-])=O | C | 15.768 |
| C=CC1CCCC[C-]1C(C)=O | C | 15.889 |

**C=CC1CCCCC1C(N)=O**

| ion formed | atom | deprotonation enthalpy (eV) |
| --- | --- | --- |
| C=CC1CCCCC1C([NH-])=O | N | 15.532 |
| C=CC1CCCC[C-]1C(N)=O | C | 16.210 |